Conformers, computed (gas phase, atoms numbered as in the SMILES, hydrogens last, ±0.1 kcal/mol):

CS(=O)(=O)[C@@H](C=O)CB(O)O:

conformer,shape,ΔE (kcal/mol)
1,C1-S2-C5-C6 -69°; S2-C5-C6-O7 107°; S2-C5-C8-B9 77°; C5-C8-B9-O10 147°; C8-B9-O10-H19 177°; hydrogen bond O11-H···O4 1.82 Å,0.00
2,C1-S2-C5-C6 -57°; S2-C5-C6-O7 121°; S2-C5-C8-B9 72°; C5-C8-B9-O10 -143°; C8-B9-O10-H19 7°,2.23
3,C1-S2-C5-C6 73°; S2-C5-C6-O7 -93°; S2-C5-C8-B9 70°; C5-C8-B9-O10 -143°; C8-B9-O10-H19 -179°,3.38
4,C1-S2-C5-C6 67°; S2-C5-C6-O7 -85°; S2-C5-C8-B9 178°; C5-C8-B9-O10 -176°; C8-B9-O10-H19 -180°,3.91

CNC(=O)c1nnnn1C#CNC(C)=O:

conformer,shape,ΔE (kcal/mol)
1,C1-N2-C3-O4 2°; N2-C3-C5-N6 10°; C11-N12-C13-C14 -3°,0.00
2,C1-N2-C3-O4 -1°; N2-C3-C5-N6 -1°; C11-N12-C13-C14 0°,0.90
3,C1-N2-C3-O4 -1°; N2-C3-C5-N6 -1°; C11-N12-C13-C14 0°,2.07
4,C1-N2-C3-O4 -1°; N2-C3-C5-N6 -7°; C11-N12-C13-C14 -179°,2.83
5,C1-N2-C3-O4 -179°; N2-C3-C5-N6 33°; C11-N12-C13-C14 -4°,4.89

CC(C)(C)/C=C/C=C/S(C)(=O)=O:

conformer,shape,ΔE (kcal/mol)
1,C1-C2-C5-C6 -121°; C5-C6-C7-C8 179°; C7-C8-S9-C10 -112°,0.00
2,C1-C2-C5-C6 -2°; C5-C6-C7-C8 -33°; C7-C8-S9-C10 113°,2.95
3,C1-C2-C5-C6 -123°; C5-C6-C7-C8 27°; C7-C8-S9-C10 109°,3.17

CC(C)(C)/C=C\C=C/S(C)(=O)=O:

conformer,shape,ΔE (kcal/mol)
1,C1-C2-C5-C6 177°; C5-C6-C7-C8 -173°; C7-C8-S9-C10 76°,0.00
2,C1-C2-C5-C6 63°; C5-C6-C7-C8 175°; C7-C8-S9-C10 -76°,0.00
3,C1-C2-C5-C6 -4°; C5-C6-C7-C8 -171°; C7-C8-S9-C10 74°,0.24
4,C1-C2-C5-C6 -180°; C5-C6-C7-C8 180°; C7-C8-S9-C10 -179°,1.82
5,C1-C2-C5-C6 122°; C5-C6-C7-C8 179°; C7-C8-S9-C10 179°,2.00

OCCc1cccc(O)c1:

conformer,shape,ΔE (kcal/mol)
1,H11-O1-C2-C3 60°; O1-C2-C3-C4 -62°; C2-C3-C4-C5 -82°; C7-C8-O9-H19 180°,0.00
2,H11-O1-C2-C3 -57°; O1-C2-C3-C4 62°; C2-C3-C4-C5 -96°; C7-C8-O9-H19 -1°,0.02
3,H11-O1-C2-C3 -179°; O1-C2-C3-C4 -179°; C2-C3-C4-C5 93°; C7-C8-O9-H19 1°,1.28
4,H11-O1-C2-C3 -179°; O1-C2-C3-C4 180°; C2-C3-C4-C5 86°; C7-C8-O9-H19 179°,1.32
5,H11-O1-C2-C3 -64°; O1-C2-C3-C4 -178°; C2-C3-C4-C5 88°; C7-C8-O9-H19 0°,1.34

NC[C@@H]1CC[C@@H](O)C[C@@H]2SCC[C@@H]12:

conformer,shape,ΔE (kcal/mol)
1,H14-N1-C2-C3 -70°; N1-C2-C3-C4 69°; C5-C6-O7-H24 -176°,0.00
2,H14-N1-C2-C3 -71°; N1-C2-C3-C4 -66°; C5-C6-O7-H24 -174°,0.46
3,H14-N1-C2-C3 171°; N1-C2-C3-C4 71°; C5-C6-O7-H24 172°,0.74
4,H14-N1-C2-C3 -70°; N1-C2-C3-C4 69°; C5-C6-O7-H24 60°,0.86
5,H14-N1-C2-C3 76°; N1-C2-C3-C4 -56°; C5-C6-O7-H24 173°,1.48